Geometry (computed, isolated molecules, Å, at the energy minimum)

15
C4H5N3O2S
N -1.200 0.316 1.667
O 0.522 2.136 -0.237
N -2.039 -0.685 1.494
H 1.374 1.215 1.417
O -0.061 -1.570 -1.075
H 1.440 -1.254 -2.388
H 0.386 0.162 -2.095
H -2.838 -0.808 2.087
C 0.898 -0.687 -1.641
C -0.309 0.135 0.691
N -1.793 -1.521 0.488
H 1.317 2.651 -0.398
S 2.096 -0.057 -0.446
C -0.689 -1.007 -0.031
C 0.895 0.974 0.467

Structure: O[C@@H]1SCOc2n[nH]nc21

32
C15H10BrFN2OS2
C -0.231 -0.852 2.471
H -0.350 0.739 -4.101
H -0.719 2.849 -2.689
C 1.003 0.409 -1.012
H 1.530 -0.398 3.595
O 1.234 -2.657 1.327
C 1.228 1.107 0.216
C -2.067 0.325 0.745
H -1.764 -2.636 -1.203
C 0.751 2.387 0.351
H -0.452 -3.065 2.323
H 0.936 2.925 1.270
S 2.174 0.331 1.492
F -2.484 1.540 1.080
C -1.006 -1.714 0.676
H -0.350 4.015 -0.541
H 1.544 -2.061 0.624
C -1.716 -1.844 -0.475
C 0.668 -0.955 -3.279
C 0.315 1.057 -2.064
N 1.441 -0.876 -1.116
C 0.161 0.317 -3.246
C 0.026 3.013 -0.691
C -1.186 -0.495 1.366
C -0.181 2.371 -1.881
S -2.659 -0.408 -0.709
H 0.562 1.009 3.158
C 0.941 0.054 2.797
H 0.594 -1.580 -4.156
Br -1.194 -1.097 4.175
C -0.030 -2.265 1.718
N 1.281 -1.544 -2.221

Structure: O[C@@H]1c2csc(F)c2[C@]1(Br)CSc1cccc2ccnnc12